# Calculated bonds broken and formed (gas phase, 298.15 K, bond dissociation enthalpies in kJ/mol, machine-learned potential, ±2 kJ/mol)

OB(O)n1nccn1 + chlorine, ClCl → hydrogen chloride, Cl + OB(O)n1ncc(Cl)n1
Broken: H-C in OB(O)n1nccn1 492.7, Cl-Cl in chlorine, ClCl 242.0
Formed: H-Cl in hydrogen chloride, Cl 431.1, C-Cl in OB(O)n1ncc(Cl)n1 412.4
ΔH = 734.7 - 843.5 = -108.8 kJ/mol